# Bonds broken and formed (calculated, isolated molecules, 298.15 K, bond dissociation enthalpies in kJ/mol, ±1.9 kJ/mol)

C=CCC#CCS + water (O) -> OCC#CCS + ethylene (C=C); broken C-C in C=CCC#CCS 372.5, O-H in water (O) 496.4; formed C-O in OCC#CCS 336.0, C-H in ethylene (C=C) 462.1; ΔH 868.9 - 798.1 = 70.8 kJ/mol

O=C(F)CCO + chlorine (ClCl) -> OCCCl + O=C(F)Cl; broken C-C in O=C(F)CCO 411.6, Cl-Cl in chlorine (ClCl) 242.0; formed C-Cl in OCCCl 360.0, C-Cl in O=C(F)Cl 355.6; ΔH 653.6 - 715.6 = -62.0 kJ/mol